Calculated positions (Å) and forces (eV/Å, ±0.009), a distorted molecule. Atoms in the order of the SMILES, hydrogens last

## COP(=O)(OC)OCCC#N

Energy above the relaxed shape: 3.900 eV

21
positions, forces
C 0.525 1.481 -1.874 -3.486 7.382 1.432
O 0.476 1.768 -0.466 -0.457 -2.815 2.875
P 0.315 0.377 0.529 1.484 7.604 -0.224
O 1.425 -0.475 0.282 1.355 -2.783 -0.380
O 0.341 0.991 2.023 -4.495 -1.115 -3.523
C 1.456 1.505 2.575 2.340 -6.213 1.604
O -1.147 0.074 0.210 -1.585 -2.461 1.063
C -1.465 -1.354 0.487 9.912 0.150 -1.112
C -0.897 -2.140 -0.681 -6.034 -2.855 -1.979
C -1.551 -1.678 -2.054 3.982 -2.023 7.164
N -1.995 -1.452 -3.051 -2.277 1.249 -4.808
H 1.406 1.097 -2.105 3.274 -2.597 -1.503
H 0.574 2.664 -2.198 0.078 -2.894 -0.073
H -0.466 1.218 -2.194 0.162 -1.184 -0.588
H 1.847 2.288 2.136 1.290 4.499 -1.984
H 1.207 1.559 3.606 0.590 0.510 0.897
H 2.223 0.656 2.334 -0.429 1.554 1.336
H -0.897 -1.813 1.363 -0.761 1.249 -0.608
H -2.377 -1.463 0.608 -8.600 -0.525 0.993
H -1.354 -3.309 -0.589 1.290 3.031 -0.117
H 0.124 -2.226 -0.658 2.366 0.240 -0.465